Calculated conformers of O[C@@](OC(F)(F)F)(c1ccccc1)c1ncon1 (gas phase, atoms numbered as in the SMILES, hydrogens last, from a machine-learned potential, ±0.4 kJ/mol)

conformer  shape                                                                                                                      energy above the lowest (kJ/mol)
1          H19-O1-C2-O3 73°; O1-C2-O3-C4 42°; C2-O3-C4-F5 162°; O1-C2-C8-C9 19°; O1-C2-C14-N15 34°; hydrogen bond O1-H···N15 2.23 Å   0.0
2          H19-O1-C2-O3 80°; O1-C2-O3-C4 43°; C2-O3-C4-F5 161°; O1-C2-C8-C9 21°; O1-C2-C14-N15 -179°                                  2.1
3          H19-O1-C2-O3 98°; O1-C2-O3-C4 -46°; C2-O3-C4-F5 81°; O1-C2-C8-C9 25°; O1-C2-C14-N15 172°                                   2.3
4          H19-O1-C2-O3 88°; O1-C2-O3-C4 -72°; C2-O3-C4-F5 -73°; O1-C2-C8-C9 22°; O1-C2-C14-N15 24°; hydrogen bond O1-H···N15 2.19 Å  3.3
5          H19-O1-C2-O3 79°; O1-C2-O3-C4 72°; C2-O3-C4-F5 -25°; O1-C2-C8-C9 9°; O1-C2-C14-N15 179°                                    6.4